# Conformers, computed (isolated molecules, atoms numbered as in the SMILES, hydrogens last, from a machine-learned potential, ±0.4 kJ/mol)

## CO[C@H]1S[C@H]1N(C)C

conformer: shape, ΔE (kJ/mol)
- 1: C1-O2-C3-S4 75°; S4-C5-N6-C7 -86°, 0.0
- 2: C1-O2-C3-S4 77°; S4-C5-N6-C7 156°, 8.9
- 3: C1-O2-C3-S4 -164°; S4-C5-N6-C7 -94°, 11.8
- 4: C1-O2-C3-S4 78°; S4-C5-N6-C7 32°, 17.1

## O=C(CCc1ccccc1)NCB(O)O

- 1: O1-C2-C3-C4 48°; C2-C3-C4-C5 -175°; C3-C4-C5-C6 -95°; O1-C2-N11-C12 7°; C2-N11-C12-B13 -65°; hydrogen bond O15-H···O1 1.78 Å, 0.0
- 2: O1-C2-C3-C4 -75°; C2-C3-C4-C5 -61°; C3-C4-C5-C6 -80°; O1-C2-N11-C12 13°; C2-N11-C12-B13 -62°, 8.0
- 3: O1-C2-C3-C4 -67°; C2-C3-C4-C5 -61°; C3-C4-C5-C6 -85°; O1-C2-N11-C12 6°; C2-N11-C12-B13 -40°, 10.1

## CC(=O)OCCCc1ccc(F)cc1

- 1: C1-C2-O4-C5 -180°; C2-O4-C5-C6 -83°; O4-C5-C6-C7 -57°; C5-C6-C7-C8 -61°; C6-C7-C8-C9 -79°, 0.0
- 2: C1-C2-O4-C5 -180°; C2-O4-C5-C6 -178°; O4-C5-C6-C7 -61°; C5-C6-C7-C8 -60°; C6-C7-C8-C9 -77°, 0.2
- 3: C1-C2-O4-C5 176°; C2-O4-C5-C6 -76°; O4-C5-C6-C7 -55°; C5-C6-C7-C8 76°; C6-C7-C8-C9 -123°, 0.3
- 4: C1-C2-O4-C5 180°; C2-O4-C5-C6 179°; O4-C5-C6-C7 -64°; C5-C6-C7-C8 -178°; C6-C7-C8-C9 -86°, 2.3
- 5: C1-C2-O4-C5 -180°; C2-O4-C5-C6 82°; O4-C5-C6-C7 -179°; C5-C6-C7-C8 -61°; C6-C7-C8-C9 -71°, 2.8